Calculated torsional profiles (gas phase, the rest relaxed at each angle, atoms numbered as in the SMILES, hydrogens last, machine-learned potential, ±0.1 kcal/mol)

**Nc1ccc([C@@H]2COC2=O)cc1**

C4-C5-C6-C7 angle (degrees): energy (kcal/mol)
-150: 0.4
-120: 0.0
-90: 0.2
-60: 0.4
-30: 0.6
0: 1.4
30: 0.7
60: 0.2
90: 0.4
120: 0.4
150: 0.5
180: 1.2

**N=C(CF)CCl**

N1-C2-C5-Cl6 angle (degrees): energy (kcal/mol)
-150: 0.3
-120: 0.0
-90: 1.1
-60: 3.2
-30: 3.3
0: 3.0
30: 3.3
60: 3.2
90: 1.1
120: 0.0
150: 0.3
180: 1.1

**CC(C)CC=C=O**

C1-C2-C4-C5 angle (degrees): energy (kcal/mol)
-150: 1.7
-120: 3.8
-90: 1.5
-60: 0.0
-30: 2.4
0: 5.1
30: 2.4
60: 0.0
90: 1.5
120: 3.8
150: 1.7
180: 0.2

**NC(=O)c1ncccn1**

N1-C2-C4-N5 angle (degrees): energy (kcal/mol)
-150: 0.8
-120: 3.1
-90: 4.7
-60: 3.1
-30: 0.8
0: 0.0
30: 0.8
60: 3.1
90: 4.7
120: 3.1
150: 0.8
180: 0.0